Enthalpies of homolysis, computed (gas phase, 298.15 K, from a machine-learned potential, ±2 kJ/mol)

N=C[N+](=O)[O-]

bond	radicals formed	enthalpy of homolysis (kJ/mol)
N-H	[N]=C[N+](=O)[O-] + [H]	419.2
C-H	N=[C][N+](=O)[O-] + [H]	440.5
C-N	[CH]=N + O=[N+][O-]	246.1

N=Cc1ccc(F)cc1

bond	radicals formed	enthalpy of homolysis (kJ/mol)
C-C	[CH]=N + Fc1cc[c]cc1	442.3
C-F	N=Cc1cc[c]cc1 + [F]	530.3
N-H	[N]=Cc1ccc(F)cc1 + [H]	384.0
C-H	N=[C]c1ccc(F)cc1 + [H]	405.8
C-H	N=Cc1[c]cc(F)cc1 + [H]	474.1
C-H	N=Cc1c[c]c(F)cc1 + [H]	481.5

BrCN=CCc1ccccc1

bond	radicals formed	enthalpy of homolysis (kJ/mol)
C-Br	[Br] + [CH2]N=CCc1ccccc1	244.5
C-N	[CH2]Br + [N]=CCc1ccccc1	310.8
C-C	[CH]=NCBr + [CH2]c1ccccc1	335.6
C-C	[CH2]C=NCBr + [c]1ccccc1	382.9
C-H	Br[CH]N=CCc1ccccc1 + [H]	364.9
C-H	BrCN=[C]Cc1ccccc1 + [H]	413.0
C-H	BrCN=C[CH]c1ccccc1 + [H]	325.2
C-H	BrCN=CCc1[c]cccc1 + [H]	471.3
C-H	BrCN=CCc1c[c]ccc1 + [H]	471.2
C-H	BrCN=CCc1cc[c]cc1 + [H]	472.6